**Proton affinities (computed, isolated molecules, 298.15 K, ±2 kJ/mol)**

**O=[N+]([O-])c1ccncn1**

ion formed: atom | proton affinity (kJ/mol)
- O=[N+]([O-])c1cc[nH+]cn1: N | 830
- O=[N+]([O-])c1ccnc[nH+]1: N | 830

**O=[N+]([O-])c1ncccn1**

- O=[N+]([O-])c1nccc[nH+]1: N | 839

**OB(O)c1ccncn1**

- OB(O)c1ccnc[nH+]1: N | 914
- OB(O)c1cc[nH+]cn1: N | 894

**OB(O)c1ncccn1**

- OB(O)c1nccc[nH+]1: N | 919

**OCCc1ncccn1**

- OCCc1nccc[nH+]1: N | 939

**OCc1ccnc(S)n1**

- OCc1ccnc(S)[nH+]1: N | 917
- OCc1cc[nH+]c(S)n1: N | 908
- OCc1ccnc([SH2+])n1: S | 774

**OCc1ncccn1**

- OCc1nccc[nH+]1: N | 920

**Oc1ccnc(S)n1**

- Oc1cc[nH+]c(S)n1: N | 908
- Oc1ccnc(S)[nH+]1: N | 876
- Oc1ccnc([SH2+])n1: S | 765
- [OH2+]c1ccnc(S)n1: O | 698

**Oc1ncccn1**

- Oc1nccc[nH+]1: N | 897
- [OH2+]c1ncccn1: O | 732

**[SiH3]c1ncccn1**

- [SiH3]c1nccc[nH+]1: N | 909

**c1cnc(C2CO2)nc1**

- c1cnc(C2CO2)[nH+]c1: N | 916